Computed conformers (isolated molecules, atoms numbered as in the SMILES, hydrogens last, machine-learned potential, ±0.1 kcal/mol)

**C=C[C@]1(OCc2cncnn2)CC[C@@H](C(=O)O)[C@@H](CN)C1**

conformer: shape | ΔE (kcal/mol)
- 1: C1-C2-C3-O4 -14°; C2-C3-O4-C5 -74°; C3-O4-C5-C6 165°; O4-C5-C6-C7 32°; C13-C14-C15-O16 6°; C2 on C3 equatorial; O4 on C3 axial; C15 on C14 equatorial; C19 on C18 axial | 0.00
- 2: C1-C2-C3-O4 114°; C2-C3-O4-C5 -68°; C3-O4-C5-C6 167°; O4-C5-C6-C7 -2°; C13-C14-C15-O16 -154°; C2 on C3 axial; O4 on C3 equatorial; C15 on C14 axial; C19 on C18 equatorial | 0.27
- 3: C1-C2-C3-O4 -113°; C2-C3-O4-C5 67°; C3-O4-C5-C6 -171°; O4-C5-C6-C7 4°; C13-C14-C15-O16 -145°; C2 on C3 axial; O4 on C3 equatorial; C15 on C14 axial; C19 on C18 equatorial | 0.61
- 4: C1-C2-C3-O4 -126°; C2-C3-O4-C5 55°; C3-O4-C5-C6 168°; O4-C5-C6-C7 13°; C13-C14-C15-O16 15°; C2 on C3 equatorial; O4 on C3 axial; C15 on C14 equatorial; C19 on C18 axial | 0.97
- 5: C1-C2-C3-O4 -24°; C2-C3-O4-C5 -68°; C3-O4-C5-C6 -93°; O4-C5-C6-C7 -41°; C13-C14-C15-O16 -26°; C2 on C3 axial; O4 on C3 equatorial; C15 on C14 axial; C19 on C18 equatorial; hydrogen bond O17-H···N20 1.67 Å | 1.66

**CC(C)c1ccncc1CO**

- 1: C1-C2-C4-C5 -58°; C8-C9-C10-O11 -114°; C9-C10-O11-H24 55° | 0.00
- 2: C1-C2-C4-C5 -50°; C8-C9-C10-O11 -114°; C9-C10-O11-H24 178° | 0.95
- 3: C1-C2-C4-C5 -88°; C8-C9-C10-O11 10°; C9-C10-O11-H24 64° | 1.84
- 4: C1-C2-C4-C5 125°; C8-C9-C10-O11 -81°; C9-C10-O11-H24 -50° | 3.05
- 5: C1-C2-C4-C5 -142°; C8-C9-C10-O11 -117°; C9-C10-O11-H24 175° | 3.51

**COC(=O)N1CC[C@H](OC)CC1=O**

- 1: C1-O2-C3-O4 5°; O2-C3-N5-C6 -166°; C7-C8-O9-C10 168° | 0.00
- 2: C1-O2-C3-O4 -6°; O2-C3-N5-C6 165°; C7-C8-O9-C10 168° | 0.52
- 3: C1-O2-C3-O4 -5°; O2-C3-N5-C6 166°; C7-C8-O9-C10 76° | 0.57
- 4: C1-O2-C3-O4 -1°; O2-C3-N5-C6 174°; C7-C8-O9-C10 79° | 1.28
- 5: C1-O2-C3-O4 0°; O2-C3-N5-C6 176°; C7-C8-O9-C10 77° | 1.95